Isomers (computed, isolated molecules, 298.15 K):

**C9H15NO3 (±0.2 kcal/mol)**

| isomer | ΔH relative to the lowest isomer listed (kcal/mol) |
| --- | --- |
| CC(=O)OCC(=O)/C=C\CN(C)C | 0.8 |
| CC(=O)OCC(=O)/C=C/CN(C)C | 0.0 |

**C7H7FN2O (±0.2 kcal/mol)**

| isomer | ΔH relative to the lowest isomer listed (kcal/mol) |
| --- | --- |
| Nc1cccc(F)c1/C=N\O | 4.0 |
| Nc1cccc(F)c1/C=N/O | 0.0 |

**C6H9FO2S (±0.2 kcal/mol)**

| isomer | ΔH relative to the lowest isomer listed (kcal/mol) |
| --- | --- |
| CSCC(=O)/C=C(/O)CF | 6.8 |
| CSCC(=O)/C=C(\O)CF | 0.0 |

**C5H8BNO4 (±0.2 kcal/mol)**

| isomer | ΔH relative to the lowest isomer listed (kcal/mol) |
| --- | --- |
| C=C/C=N\OC(=O)CB(O)O | 1.2 |
| C=C/C=N/OC(=O)CB(O)O | 0.0 |

**C15H26N2O5S (±1 kcal/mol)**

| isomer | ΔH relative to the lowest isomer listed (kcal/mol) |
| --- | --- |
| CS(=O)(=O)[C@H]1CCCC[C@H]1C(=O)O[C@H]1C[C@H]2CN(CN)CO[C@H]21 | 26.0 |
| C[C@H]1CCC[C@]2(S(C)(=O)=O)C[C@H](O[C@@]3(C=O)CCCO3)N[C@@H]2N1 | 21.5 |
| NC(=O)[C@H]1[C@@H](N)CC[C@H]2C[C@H](O)OC[C@@]21CSC1COCOC1 | 0.0 |

**C11H10ClNO3 (±0.3 kcal/mol)**

| isomer | ΔH relative to the lowest isomer listed (kcal/mol) |
| --- | --- |
| O=C(/C=C\c1ccc([N+](=O)[O-])cc1)CCCl | 4.8 |
| O=C(/C=C/c1ccc([N+](=O)[O-])cc1)CCCl | 0.0 |

**C6H12Si (±0.3 kcal/mol)**

| isomer | ΔH relative to the lowest isomer listed (kcal/mol) |
| --- | --- |
| C#CCCCC[SiH3] | 19.6 |
| CC#CCCC[SiH3] | 15.6 |
| [SiH3]C/C=C\C1CC1 | 12.5 |
| C#CC[SiH2]C(C)C | 11.3 |
| [SiH3]/C=C/C1CCC1 | 11.3 |
| C#C[SiH2]CC(C)C | 5.2 |
| C=CCC[SiH2]C=C | 3.7 |
| C=CC[SiH2]C(=C)C | 0.0 |

**C6H10O3S2 (±0.2 kcal/mol)**

| isomer | ΔH relative to the lowest isomer listed (kcal/mol) |
| --- | --- |
| C[S@](=O)/C=C/[C@@H](C=O)[S@](C)=O | 1.1 |
| C[S@](=O)/C=C\[C@@H](C=O)[S@](C)=O | 1.0 |
| C[S@](=O)/C=C\[C@H](C=O)[S@](C)=O | 0.9 |
| C[S@](=O)/C=C/[C@H](C=O)[S@](C)=O | 0.0 |